**Geometry, computed (isolated molecules, Å, at the energy minimum)**

CN[C@@]12CC[C@@H]1C[C@](/C(=N/O)C(=O)OC)(P(C)C)[C@@]2(NO)C(C)=O, C15H26N3O5P

Rotational constants (GHz): 0.325, 0.227, 0.198

50
CN[C@@]12CC[C@@H]1C[C@](/C(=N/O)C(=O)OC)(P(C)C)[C@@]2(NO)C(C)=O
H 2.310 -2.936 0.880
H -2.933 0.100 0.490
O -0.220 2.743 0.795
N 1.320 0.403 1.301
H 1.403 -3.844 -1.206
H -2.818 2.808 -1.529
O -2.236 3.229 -0.014
N -1.793 1.283 -2.025
C -1.103 -0.072 1.569
C -0.058 0.245 -0.778
H -1.680 -1.001 -1.485
C 0.438 -1.787 0.613
N -0.116 -2.436 1.797
H 0.704 -4.378 1.369
H 2.353 2.412 -0.073
H 1.062 1.362 1.498
H 2.912 2.635 -1.730
C 1.342 -2.759 -1.128
H 0.500 3.832 2.331
C -0.211 -3.889 1.721
H -2.321 -1.558 0.577
H 0.754 0.180 -3.859
H -0.323 -1.036 -2.562
C -0.593 -1.027 -1.509
H 2.565 -1.362 0.108
H -0.666 4.710 1.297
C -2.429 -0.630 1.127
H 1.259 3.087 -1.309
O 1.609 -0.180 2.577
C -0.079 -2.257 -0.776
H -1.027 -4.179 1.061
H 0.850 0.074 3.124
C 0.167 -0.259 0.703
P 1.621 0.647 -1.604
C -1.062 1.378 -0.956
H 1.773 -2.314 -2.024
H 1.949 1.467 -3.814
O -1.026 0.579 2.596
C 2.052 2.365 -1.115
H 0.273 1.805 -3.346
H -3.036 -0.793 2.013
C 1.880 -2.197 0.205
O -2.738 2.217 -2.307
H -0.837 -3.038 -0.765
H -1.247 3.471 2.438
C -1.238 2.528 -0.023
C 1.070 1.063 -3.310
H -0.440 -4.273 2.713
H 0.498 -2.189 2.564
C -0.433 3.768 1.783

CN[C@@]12CC[C@H]1C[C@@](/C(=N/O)C(=O)OC)(P(C)C)[C@@]2(NO)C(C)=O, C15H26N3O5P

Rotational constants (GHz): 0.307, 0.222, 0.194

50
CN[C@@]12CC[C@H]1C[C@@](/C(=N/O)C(=O)OC)(P(C)C)[C@@]2(NO)C(C)=O
C -0.853 0.534 -0.399
C -0.675 3.903 0.010
C 1.421 -2.518 -0.043
C 1.254 -1.008 3.122
N -0.956 -2.404 0.322
H -1.611 -1.114 -1.331
C -2.158 0.862 0.357
H 3.726 -2.751 -1.263
H 0.117 1.738 -3.035
H 2.241 -0.654 2.834
H 0.023 2.363 1.101
C -3.372 -0.002 0.115
H -0.830 4.368 0.980
C 0.382 2.382 -2.200
O 2.108 -3.077 0.768
H -1.594 0.648 -3.188
O -2.200 1.744 1.189
O -2.084 0.448 -2.388
H 0.006 3.386 -2.373
N 0.209 2.753 0.187
H 1.201 0.192 -1.748
H 2.764 -4.223 -1.498
H -1.472 -0.893 4.071
C 0.077 1.713 -0.824
N -1.116 -0.271 -1.597
C 2.853 -3.171 -1.756
C 0.186 -0.285 0.577
C -1.501 -0.912 2.980
H -1.658 3.645 -0.394
H -1.459 -1.947 2.644
H 1.175 -0.928 4.207
H -2.436 -0.457 2.666
H -1.659 -4.119 0.094
H 2.914 -3.038 -2.829
C 1.399 0.983 -1.022
O 1.669 -2.465 -1.351
C 1.894 2.186 -1.853
C 0.152 -1.765 0.282
H 2.267 3.004 -1.246
P -0.059 0.077 2.430
H -4.150 0.314 0.805
H 1.156 -2.054 2.835
H -3.718 0.096 -0.911
O -0.774 -3.758 -0.001
H 1.877 1.049 1.076
C 1.633 0.318 0.303
H 2.570 1.970 -2.676
H -3.122 -1.049 0.294
H -0.215 4.644 -0.644
H 2.399 -0.454 0.323

CN[C@@]12CC[C@@H]1C[C@H](CCCn1cc(F)c(F)n1)C2, C14H21F2N3

Rotational constants (GHz): 0.646, 0.159, 0.154

40
CN[C@@]12CC[C@@H]1C[C@H](CCCn1cc(F)c(F)n1)C2
H -0.521 4.128 2.195
H -1.956 -0.148 0.727
C -0.379 -1.034 1.887
H -1.173 -2.198 -0.481
C -0.200 1.450 2.029
H 2.105 -0.007 2.308
C -0.703 -1.222 -0.642
H -1.556 -1.007 -4.009
C 1.464 0.505 3.025
F 3.329 -0.627 -4.230
C -0.147 0.973 0.575
N 1.082 -0.769 -3.791
C -1.381 3.562 1.816
C 2.239 -2.682 -3.530
C -1.276 -0.593 -1.904
H -2.292 4.074 2.118
H -0.581 0.122 3.759
H -1.117 -1.714 2.311
H 0.367 -1.411 -0.781
C 1.151 1.958 2.602
H 0.516 -1.624 1.666
H 0.986 2.600 3.469
C -0.892 -0.366 0.599
H -1.337 3.578 0.728
C -1.125 -1.481 -3.129
H 1.875 0.363 4.022
H -0.784 0.359 -2.110
N 0.267 -1.772 -3.418
H 0.891 0.803 0.271
H 1.843 2.450 1.921
H -0.578 1.699 -0.114
C 2.273 -1.326 -3.864
H -1.616 -2.442 -2.978
H 0.422 -3.842 -2.929
C 0.919 -2.941 -3.238
H -2.340 -0.385 -1.766
C -0.027 0.130 2.819
F 3.260 -3.533 -3.509
N -1.422 2.184 2.289
H -1.584 2.188 3.289